## Computed proton affinities of CCc1ccc(N(C)C)[nH]1 (gas phase, 298.15 K, from a machine-learned potential, ±2 kJ/mol)

{"ion_formed": "CCc1ccc([NH+](C)C)[nH]1", "atom": "N", "proton_affinity_kj_per_mol": 933}